# Reaction thermochemistry (calculated, isolated molecules, 298.15 K, ±0.6 kcal/mol)

{"reaction": "C#CC(O)(CC=O)OC ⇌ C#CC(=O)CC=O + CO (methanol)", "type": "reverse of the addition of methanol to the carbonyl group", "heat_of_reaction_kcal_per_mol": 11.8, "delta_g_kcal_per_mol": -2.0}
{"reaction": "C#CC1CSCS1=O + O (water) ⇌ C#CC1CSCS1 + OO (hydrogen peroxide)", "type": "reverse of the oxidation of the sulfur atom with hydrogen peroxide", "heat_of_reaction_kcal_per_mol": 51.6, "delta_g_kcal_per_mol": 50.3}
{"reaction": "NC(=O)C(=O)OC[N+](=O)[O-] + [H][H] (hydrogen) ⇌ NC(O)C(=O)OC[N+](=O)[O-]", "type": "reverse of the loss of hydrogen from the alcohol", "heat_of_reaction_kcal_per_mol": -5.0, "delta_g_kcal_per_mol": 3.6}
{"reaction": "O=[N+]([O-])C(Cl)NCS + Cl (hydrogen chloride) ⇌ O=[N+]([O-])CNCS + ClCl (chlorine)", "type": "reverse of the chlorination of a saturated carbon", "heat_of_reaction_kcal_per_mol": 24.8, "delta_g_kcal_per_mol": 24.4}